Conformers, calculated (gas phase, atoms numbered as in the SMILES, hydrogens last, ±0.1 kcal/mol):

**C=CCc1cc(Cc2ccccc2)n[nH]1**

| conformer | shape | ΔE (kcal/mol) |
| --- | --- | --- |
| 1 | C1-C2-C3-C4 113°; C2-C3-C4-C5 143°; C5-C6-C7-C8 68°; C6-C7-C8-C9 57° | 0.00 |
| 2 | C1-C2-C3-C4 115°; C2-C3-C4-C5 142°; C5-C6-C7-C8 -62°; C6-C7-C8-C9 113° | 0.02 |
| 3 | C1-C2-C3-C4 114°; C2-C3-C4-C5 141°; C5-C6-C7-C8 -74°; C6-C7-C8-C9 -63° | 0.03 |
| 4 | C1-C2-C3-C4 115°; C2-C3-C4-C5 139°; C5-C6-C7-C8 47°; C6-C7-C8-C9 70° | 0.12 |
| 5 | C1-C2-C3-C4 -4°; C2-C3-C4-C5 105°; C5-C6-C7-C8 66°; C6-C7-C8-C9 72° | 0.61 |

**C=CCc1cc(F)[nH]n1**

| conformer | shape | ΔE (kcal/mol) |
| --- | --- | --- |
| 1 | C1-C2-C3-C4 -122°; C2-C3-C4-C5 55° | 0.00 |
| 2 | C1-C2-C3-C4 4°; C2-C3-C4-C5 74° | 0.45 |

**C=CCc1cc(O)[nH]n1**

| conformer | shape | ΔE (kcal/mol) |
| --- | --- | --- |
| 1 | C1-C2-C3-C4 -120°; C2-C3-C4-C5 54°; C5-C6-O7-H16 0° | 0.00 |
| 2 | C1-C2-C3-C4 6°; C2-C3-C4-C5 70°; C5-C6-O7-H16 0° | 0.48 |
| 3 | C1-C2-C3-C4 121°; C2-C3-C4-C5 70°; C5-C6-O7-H16 0° | 0.95 |
| 4 | C1-C2-C3-C4 -121°; C2-C3-C4-C5 55°; C5-C6-O7-H16 179° | 2.85 |

**C=CCc1cc(OC)n[nH]1**

| conformer | shape | ΔE (kcal/mol) |
| --- | --- | --- |
| 1 | C1-C2-C3-C4 115°; C2-C3-C4-C5 142°; C5-C6-O7-C8 -179° | 0.00 |
| 2 | C1-C2-C3-C4 4°; C2-C3-C4-C5 -104°; C5-C6-O7-C8 -179° | 0.59 |
| 3 | C1-C2-C3-C4 -119°; C2-C3-C4-C5 35°; C5-C6-O7-C8 -180° | 0.94 |
| 4 | C1-C2-C3-C4 114°; C2-C3-C4-C5 143°; C5-C6-O7-C8 -1° | 2.75 |
| 5 | C1-C2-C3-C4 -3°; C2-C3-C4-C5 101°; C5-C6-O7-C8 -1° | 3.29 |

**C=CCc1cc(S)n[nH]1**

| conformer | shape | ΔE (kcal/mol) |
| --- | --- | --- |
| 1 | C1-C2-C3-C4 115°; C2-C3-C4-C5 141°; C5-C6-S7-H16 -180° | 0.00 |
| 2 | C1-C2-C3-C4 -5°; C2-C3-C4-C5 105°; C5-C6-S7-H16 178° | 0.57 |
| 3 | C1-C2-C3-C4 114°; C2-C3-C4-C5 141°; C5-C6-S7-H16 -6° | 0.81 |
| 4 | C1-C2-C3-C4 120°; C2-C3-C4-C5 -33°; C5-C6-S7-H16 176° | 0.95 |
| 5 | C1-C2-C3-C4 -4°; C2-C3-C4-C5 102°; C5-C6-S7-H16 -3° | 1.34 |

**C=CCc1cc[nH]n1**

| conformer | shape | ΔE (kcal/mol) |
| --- | --- | --- |
| 1 | C1-C2-C3-C4 -121°; C2-C3-C4-C5 52° | 0.00 |
| 2 | C1-C2-C3-C4 4°; C2-C3-C4-C5 76° | 0.37 |